# Enthalpies of isomers (computed, gas phase, 298.15 K)

## C8H11F2N (±2 kJ/mol)

isomer,ΔH relative to the lowest isomer listed (kJ/mol)
N#C[C@@H](CC(F)F)C1CCC1,83
CC(C)c1ccc(C(F)F)[nH]1,0

## C4H6BrFO2 (±1.5 kJ/mol)

isomer,ΔH relative to the lowest isomer listed (kJ/mol)
O=C(CF)C[C@@H](O)Br,86
O=C(CCF)[C@@H](O)Br,81
COC(=O)[C@@H](Br)CF,67
O=C(O)[C@@H](CF)CBr,13
O=C(O)C[C@@H](Br)CF,7
O=C(O)CC[C@@H](F)Br,0
O=C(O)C[C@@H](F)CBr,0

## C8H9F2NO (±0.9 kJ/mol)

isomer,ΔH relative to the lowest isomer listed (kJ/mol)
CCC(F)(F)/C=C\c1ccno1,15
CCC(F)(F)/C=C/c1ccno1,0

## C12H9N3O2 (±3 kJ/mol)

isomer,ΔH relative to the lowest isomer listed (kJ/mol)
C#CCc1cc(-c2ccc([N+](=O)[O-])cc2)[nH]n1,218
O[C@@H](c1ccoc1)c1nnnc2ccccc12,0

## C10H11NOS (±1 kJ/mol)

isomer,ΔH relative to the lowest isomer listed (kJ/mol)
CS/C=C\C(=O)Cc1ccncc1,11
CS/C=C/C(=O)Cc1ccncc1,0

## C8H14N2O (±2 kJ/mol)

isomer,ΔH relative to the lowest isomer listed (kJ/mol)
COC[C@@](N)(C#N)C1CCC1,115
C=C(C)[C@@](O)(C#N)CN(C)C,94
N#C[C@@](N)(CCO)CC1CC1,81
N#C[C@@](N)(CCO)C1CCC1,74
N#C[C@@](O)(CN)CC1CCC1,64
N#C[C@@](O)(CCN)C1CCC1,57
CC(=O)N/C=C\C=C\N(C)C,36
CC(C)(C)[C@@](N)(C#N)CC=O,0

## C10H20S (±2 kJ/mol)

isomer,ΔH relative to the lowest isomer listed (kJ/mol)
CSC1(C(C)(C)C)CCCC1,26
CS[C@@H]1CC[C@H](C(C)(C)C)C1,14
CS[C@@H]1CCC[C@H](C(C)C)C1,1
CC(C)(C)[C@@H]1CCCC[C@@H]1S,0

## C11H15NO (±2 kJ/mol)

isomer,ΔH relative to the lowest isomer listed (kJ/mol)
C=Cc1cc(NO)cc(C(C)C)c1,197
C(=C\C1CCCCC1)/c1ccno1,167
ONc1cccc2c1CCCCC2,144
C=Cc1cccc(CCO)c1CN,78
C=Cc1cc(OCC)cc(N)c1C,74
CC(=O)c1cccnc1C(C)(C)C,24
CC(C)(C)CC(=O)c1cccnc1,13
c1ccc(OC2CCCCC2)nc1,0